Relaxed molecules: calculated positions (Å); atoms in the order of the SMILES, hydrogens last

**O=C[C@@H](CC(=O)O)C(F)(F)F**

atom  x (Å)   y (Å)   z (Å)
O1    2.022   -0.565  0.783
C2    1.274   0.323   1.102
C3    -0.098  0.500   0.467
C4    -0.375  -0.573  -0.568
C5    0.466   -0.349  -1.795
O6    1.037   0.674   -2.066
O7    0.475   -1.431  -2.588
C8    -1.161  0.537   1.540
F9    -2.371  0.781   1.028
F10   -0.908  1.493   2.441
F11   -1.236  -0.623  2.202
H12   1.552   1.063   1.866
H13   -0.104  1.487   -0.003
H14   -1.420  -0.548  -0.877
H15   -0.168  -1.564  -0.174
H16   1.013   -1.205  -3.358

**N#C[C@@H](Br)CC1CC1**

atom  x (Å)   y (Å)   z (Å)
N1    -0.920  3.216   -0.560
C2    -1.053  2.256   0.071
C3    -1.181  1.014   0.823
Br4   -2.968  0.939   1.601
C5    -0.922  -0.210  -0.049
C6    0.484   -0.201  -0.587
C7    1.601   -0.670  0.302
C8    1.163   -1.509  -0.867
H9    -0.498  1.041   1.669
H10   -1.079  -1.096  0.567
H11   -1.655  -0.232  -0.855
H12   0.714   0.613   -1.261
H13   1.337   -1.020  1.290
H14   2.552   -0.165  0.238
H15   1.816   -1.564  -1.723
H16   0.610   -2.412  -0.656

**FC(F)C1=CCC[C@@H]1Cl**

atom  x (Å)   y (Å)   z (Å)
F1    -1.345  -1.690  -2.107
C2    -0.098  -1.441  -1.637
F3    0.408   -2.625  -1.186
C4    -0.140  -0.458  -0.523
C5    -1.194  0.254   -0.122
C6    -0.828  1.216   0.972
C7    0.555   0.717   1.417
C8    1.098   -0.071  0.225
Cl9   2.133   0.967   -0.846
H10   0.523   -1.118  -2.472
H11   -2.179  0.179   -0.558
H12   -1.549  1.218   1.788
H13   -0.787  2.232   0.573
H14   1.233   1.506   1.729
H15   0.435   0.017   2.246
H16   1.736   -0.904  0.498

**O=C=C/C=C\c1ccncc1**

atom  x (Å)   y (Å)   z (Å)
O1    -4.615  0.812   -0.644
C2    -3.499  0.554   -0.464
C3    -2.228  0.259   -0.257
C4    -1.816  -1.036  0.256
C5    -0.541  -1.386  0.479
C6    0.607   -0.485  0.226
C7    1.087   0.375   1.211
C8    2.164   1.204   0.923
N9    2.785   1.233   -0.259
C10   2.321   0.407   -1.199
C11   1.251   -0.460  -1.010
H12   -1.510  1.034   -0.491
H13   -2.598  -1.753  0.468
H14   -0.330  -2.374  0.865
H15   0.626   0.400   2.189
H16   2.548   1.878   1.678
H17   2.832   0.440   -2.154
H18   0.921   -1.102  -1.814

**COC(=O)[C@@H]1C(=O)N[C@@H]1C(=O)O**

atom  x (Å)   y (Å)   z (Å)
C1    -0.881  3.026   0.561
O2    -0.970  1.653   0.968
C3    -0.259  0.809   0.219
O4    0.374   1.127   -0.755
C5    -0.299  -0.578  0.789
C6    1.048   -0.954  1.479
O7    1.694   -0.492  2.372
N8    1.212   -2.025  0.643
C9    0.035   -1.754  -0.167
C10   0.343   -1.451  -1.613
O11   1.423   -1.578  -2.117
O12   -0.777  -1.127  -2.280
H13   -1.254  3.139   -0.453
H14   -1.496  3.575   1.263
H15   0.151   3.360   0.605
H16   -1.167  -0.727  1.421
H17   2.051   -2.523  0.394
H18   -0.713  -2.547  -0.140
H19   -0.514  -0.938  -3.188

**O=CN(Cc1ccc(Cl)cc1)CC1CC1**

atom  x (Å)   y (Å)   z (Å)
O1    3.330   0.317   -1.537
C2    2.311   -0.291  -1.798
N3    1.078   -0.007  -1.307
C4    0.918   1.096   -0.377
C5    0.736   0.633   1.046
C6    1.660   -0.241  1.622
C7    1.514   -0.665  2.935
C8    0.433   -0.206  3.679
Cl9   0.243   -0.735  5.317
C10   -0.495  0.666   3.133
C11   -0.336  1.079   1.813
C12   -0.056  -0.867  -1.587
C13   -1.197  -0.149  -2.255
C14   -2.550  -0.798  -2.231
C15   -2.298  0.439   -1.416
H16   2.297   -1.153  -2.482
H17   0.062   1.697   -0.684
H18   1.819   1.702   -0.464
H19   2.504   -0.583  1.038
H20   2.229   -1.337  3.386
H21   -1.327  1.012   3.728
H22   -1.056  1.762   1.380
H23   -0.414  -1.318  -0.655
H24   0.303   -1.677  -2.223
H25   -0.931  0.387   -3.157
H26   -3.168  -0.710  -3.110
H27   -2.641  -1.734  -1.700
H28   -2.218  0.317   -0.345
H29   -2.750  1.362   -1.741